**Computed geometry (isolated molecules, Å, at the energy minimum)**

23
C8H10N2O3
H 1.294 -0.051 2.858
O -2.369 0.573 3.921
H 1.989 1.324 -1.618
C 0.997 -0.055 0.719
O -0.324 0.299 4.579
H -2.721 0.588 1.562
C -0.745 0.282 2.312
C 0.073 0.084 -0.319
H 0.737 -1.620 -3.233
C 0.399 -1.523 -2.201
C 0.505 -0.070 -1.770
O -0.393 0.630 -2.633
C -1.688 0.412 1.307
H -0.636 -1.851 -2.142
N 1.876 0.360 -1.906
C 0.594 0.047 2.043
H -0.358 1.564 -2.407
H 2.159 0.286 -2.874
N -1.179 0.393 3.710
H -1.986 0.406 -0.814
H 1.015 -2.148 -1.560
C -1.269 0.310 -0.013
H 2.033 -0.242 0.481
SMILES: C[C@@](N)(O)c1ccc([N+](=O)[O-])cc1

20
C7H10N2O
C 0.066 -0.209 0.246
H -1.175 1.773 -2.275
C -0.846 -0.750 1.147
H -1.952 0.370 -1.529
H -1.769 -0.236 1.369
C -0.231 1.098 -0.473
H 2.333 -2.706 0.485
N 0.566 -2.660 1.533
C -0.995 0.831 -1.759
C 1.230 -0.931 -0.004
H -0.418 0.172 -2.403
N 1.013 1.756 -0.792
H -0.687 2.073 1.157
O -1.112 1.906 0.311
H 1.561 1.926 0.042
H 0.820 2.648 -1.228
H 1.964 -0.561 -0.704
H -1.248 -2.401 2.459
C 1.430 -2.135 0.661
C -0.551 -1.964 1.756
SMILES: C[C@@](N)(O)c1ccncc1

21
C6H13NO
C -1.137 0.701 1.478
C 0.607 -0.377 -0.168
H 1.271 0.025 -2.145
H -0.519 1.585 1.478
H -1.426 -1.070 0.194
H -2.202 0.871 1.540
H 0.940 -2.264 -0.891
H 1.265 -2.097 0.701
H -1.252 -1.176 2.674
C -0.573 -0.519 2.154
C 0.318 0.035 -1.611
N 1.334 -1.639 -0.200
O 1.454 0.574 0.460
C -0.341 1.399 -1.737
C -0.661 -0.457 0.655
H 0.409 -0.415 2.590
H 2.345 0.314 0.209
H -1.334 1.402 -1.292
H -0.439 1.679 -2.785
H 0.256 2.157 -1.234
H -0.316 -0.729 -2.070
SMILES: CC[C@@](N)(O)C1CC1

17
C4H10BrNO
C -0.350 -0.579 -0.895
O 1.030 1.191 -0.194
C -1.274 1.205 0.529
C 0.798 -1.518 -1.238
H 1.173 1.875 0.468
C -0.033 0.364 0.265
H 0.552 -2.104 -2.121
H 0.395 0.224 2.244
H 0.994 -2.219 -0.427
H -2.092 0.597 0.899
N 0.280 -0.395 1.450
H -1.238 -1.153 -0.632
H -0.589 0.039 -1.761
H -1.559 1.756 -0.360
Br -0.949 2.559 1.897
H 1.707 -0.956 -1.444
H 1.153 -0.887 1.319
SMILES: CC[C@@](N)(O)CBr

29
C8H19NO
C -0.316 -2.162 1.241
O 1.673 -0.993 0.854
H -1.387 -2.039 1.417
H -0.601 -2.969 -0.759
C -0.310 -0.212 -0.347
H -0.892 3.224 -0.417
H 0.328 -0.327 2.926
H -0.426 -4.184 0.498
C 0.274 -0.777 0.956
H 0.988 -3.287 -0.059
H 0.088 -0.852 -1.137
H -2.011 1.920 -0.029
H 2.088 -0.128 0.855
C -0.477 1.343 -2.243
H 0.161 0.709 -2.860
H 1.511 2.678 -1.080
H -1.393 -0.380 -0.333
C -0.963 2.226 0.017
H 2.052 1.000 -1.145
N 0.064 0.143 2.068
H 0.129 -2.498 2.180
C -0.074 -3.209 0.164
C -0.079 1.254 -0.768
H -1.511 1.023 -2.386
H 1.669 1.770 0.416
H -0.659 2.290 1.058
H -0.389 2.369 -2.603
C 1.379 1.691 -0.633
H -0.917 0.379 2.148
SMILES: CC[C@@](N)(O)CC(C)(C)C

21
C6H12N2O
N 0.912 -2.203 2.185
C -0.060 0.661 -0.587
C -0.247 -0.814 -0.933
H 0.096 2.043 1.005
N 1.162 1.120 -1.211
H -1.605 -2.469 -0.714
H -1.377 1.204 -1.923
C -1.496 -1.451 -0.345
O -1.203 1.415 -1.001
H -0.913 0.664 1.384
C 1.221 0.337 1.624
H 1.393 0.852 2.568
H 1.190 2.132 -1.201
C 1.055 -1.084 1.934
H -1.442 -1.508 0.740
H 0.642 -1.366 -0.629
H -0.286 -0.877 -2.027
H -2.388 -0.889 -0.616
C 0.021 0.959 0.910
H 1.211 0.819 -2.175
H 2.113 0.456 1.010
SMILES: CC[C@@](N)(O)CCC#N